Computed torsional energies of CC(C)CC=N (isolated molecules, the rest relaxed at each angle, atoms numbered as in the SMILES, hydrogens last, from a machine-learned potential, ±0.1 kcal/mol)

{"c1_c2_c4_c5_angle_degrees": 0, "relative_energy_kcal_per_mol": 4.8}
{"c1_c2_c4_c5_angle_degrees": 30, "relative_energy_kcal_per_mol": 2.3}
{"c1_c2_c4_c5_angle_degrees": 60, "relative_energy_kcal_per_mol": 0.0}
{"c1_c2_c4_c5_angle_degrees": 90, "relative_energy_kcal_per_mol": 1.2}
{"c1_c2_c4_c5_angle_degrees": 120, "relative_energy_kcal_per_mol": 3.1}
{"c1_c2_c4_c5_angle_degrees": 150, "relative_energy_kcal_per_mol": 1.5}
{"c1_c2_c4_c5_angle_degrees": 180, "relative_energy_kcal_per_mol": 0.6}
{"c1_c2_c4_c5_angle_degrees": 210, "relative_energy_kcal_per_mol": 1.5}
{"c1_c2_c4_c5_angle_degrees": 240, "relative_energy_kcal_per_mol": 3.1}
{"c1_c2_c4_c5_angle_degrees": 270, "relative_energy_kcal_per_mol": 1.2}
{"c1_c2_c4_c5_angle_degrees": 300, "relative_energy_kcal_per_mol": 0.0}
{"c1_c2_c4_c5_angle_degrees": 330, "relative_energy_kcal_per_mol": 2.3}